Conformers (computed, gas phase, atoms numbered as in the SMILES, hydrogens last, ±0.1 kcal/mol)

NN[C@H]1COC[C@@H]2CC[C@H]3SCCCSC[C@@H]3[C@@H]21:

| conformer | shape | relative energy (kcal/mol) |
| --- | --- | --- |
| 1 | H19-N1-N2-C3 92°; N1-N2-C3-C4 72°; N2 on C3 equatorial; C8 on C7 axial; C17 on C18 equatorial; C6 on C7 equatorial; S11 on C10 equatorial; C16 on C17 equatorial; C3 on C18 axial | 0.00 |
| 2 | H19-N1-N2-C3 -99°; N1-N2-C3-C4 71°; N2 on C3 equatorial; C8 on C7 axial; C17 on C18 equatorial; C6 on C7 equatorial; S11 on C10 equatorial; C16 on C17 equatorial; C3 on C18 axial | 0.07 |
| 3 | H19-N1-N2-C3 85°; N1-N2-C3-C4 69° | 6.03 |
| 4 | H19-N1-N2-C3 151°; N1-N2-C3-C4 63° | 8.49 |

C[C@H](CNN)c1cnnc(/C=N\c2nnc3nc(F)nnc3n2)c1:

| conformer | shape | relative energy (kcal/mol) |
| --- | --- | --- |
| 1 | C1-C2-C3-N4 177°; C2-C3-N4-N5 -71°; C3-N4-N5-H32 158°; C1-C2-C6-C7 -149°; N9-C10-C11-N12 2° | 0.00 |
| 2 | C1-C2-C3-N4 172°; C2-C3-N4-N5 71°; C3-N4-N5-H32 157°; C1-C2-C6-C7 -106°; N9-C10-C11-N12 -140° | 0.06 |
| 3 | C1-C2-C3-N4 176°; C2-C3-N4-N5 -72°; C3-N4-N5-H32 -83°; C1-C2-C6-C7 42°; N9-C10-C11-N12 10° | 0.19 |
| 4 | C1-C2-C3-N4 175°; C2-C3-N4-N5 -177°; C3-N4-N5-H32 145°; C1-C2-C6-C7 -123°; N9-C10-C11-N12 -155° | 0.72 |
| 5 | C1-C2-C3-N4 176°; C2-C3-N4-N5 -175°; C3-N4-N5-H32 155°; C1-C2-C6-C7 60°; N9-C10-C11-N12 -5° | 1.46 |

CO[SiH2]Cl:

| conformer | shape | relative energy (kcal/mol) |
| --- | --- | --- |
| 1 | C1-O2-Si3-Cl4 63° | 0.00 |
| 2 | C1-O2-Si3-Cl4 178° | 2.28 |

9
CO[SiH2]Cl conformer 1, 0.00 kcal/mol
C 0.182 0.407 -1.298
O 0.265 0.784 0.069
Si -0.218 -0.183 1.274
Cl 0.899 -1.899 1.315
H 0.416 1.281 -1.898
H 0.897 -0.385 -1.520
H -0.823 0.062 -1.549
H -0.006 0.546 2.524
H -1.612 -0.613 1.083

9
CO[SiH2]Cl conformer 2, 2.28 kcal/mol
C -0.557 -0.320 -1.249
O -0.318 -0.683 0.103
Si 0.502 0.287 1.114
Cl 0.528 -0.635 2.922
H 0.380 -0.178 -1.790
H -1.147 0.595 -1.311
H -1.112 -1.128 -1.714
H 1.891 0.472 0.665
H -0.168 1.589 1.258

CN[C@H]1CCCC[C@H]1[Si](C)(C)C:

| conformer | shape | relative energy (kcal/mol) |
| --- | --- | --- |
| 1 | C1-N2-C3-C4 73°; C7-C8-Si9-C10 -74°; N2 on C3 axial; Si9 on C8 equatorial | 0.00 |
| 2 | C1-N2-C3-C4 68°; C7-C8-Si9-C10 -31°; N2 on C3 equatorial; Si9 on C8 axial | 0.11 |
| 3 | C1-N2-C3-C4 169°; C7-C8-Si9-C10 -150°; N2 on C3 equatorial; Si9 on C8 axial | 1.67 |

CO[C@H](C)CCS:

| conformer | shape | relative energy (kcal/mol) |
| --- | --- | --- |
| 1 | C1-O2-C3-C4 -79°; O2-C3-C5-C6 -61°; C3-C5-C6-S7 -64°; C5-C6-S7-H19 -66° | 0.00 |
| 2 | C1-O2-C3-C4 -73°; O2-C3-C5-C6 -61°; C3-C5-C6-S7 -176°; C5-C6-S7-H19 -64° | 0.55 |
| 3 | C1-O2-C3-C4 -79°; O2-C3-C5-C6 -59°; C3-C5-C6-S7 -66°; C5-C6-S7-H19 179° | 0.77 |
| 4 | C1-O2-C3-C4 -73°; O2-C3-C5-C6 -59°; C3-C5-C6-S7 -176°; C5-C6-S7-H19 -176° | 1.14 |
| 5 | C1-O2-C3-C4 -77°; O2-C3-C5-C6 179°; C3-C5-C6-S7 58°; C5-C6-S7-H19 59° | 1.39 |

19
CO[C@H](C)CCS conformer 1, 0.00 kcal/mol
C 1.179 1.763 1.092
O 0.930 0.396 0.860
C -0.347 0.147 0.286
C -1.447 0.193 1.333
C -0.263 -1.219 -0.368
C 0.773 -1.304 -1.478
S 0.424 -0.247 -2.913
H 0.481 2.192 1.816
H 2.185 1.841 1.492
H 1.116 2.336 0.162
H -0.537 0.902 -0.486
H -2.418 0.026 0.867
H -1.481 1.158 1.835
H -1.281 -0.580 2.083
H -1.248 -1.490 -0.754
H -0.005 -1.947 0.406
H 1.737 -0.960 -1.109
H 0.892 -2.329 -1.821
H -0.688 -0.878 -3.303

19
CO[C@H](C)CCS conformer 2, 0.55 kcal/mol
C -1.060 0.249 -2.193
O -0.935 0.274 -0.790
C 0.192 -0.442 -0.307
C -0.007 -1.945 -0.404
C 0.405 -0.002 1.130
C 0.696 1.484 1.246
S 1.053 2.018 2.942
H -1.303 -0.747 -2.569
H -1.868 0.927 -2.454
H -0.138 0.590 -2.674
H 1.069 -0.152 -0.905
H 0.862 -2.466 -0.004
H -0.145 -2.269 -1.434
H -0.885 -2.238 0.172
H 1.231 -0.570 1.560
H -0.492 -0.248 1.703
H 1.595 1.742 0.685
H -0.123 2.073 0.844
H -0.147 1.722 3.452

19
CO[C@H](C)CCS conformer 3, 0.77 kcal/mol
C 0.373 0.585 2.218
O 0.465 0.813 0.830
C 0.402 -0.379 0.060
C 1.733 -1.110 0.057
C -0.005 0.035 -1.343
C -1.346 0.750 -1.404
S -2.672 -0.410 -0.939
H -0.562 0.076 2.468
H 1.209 -0.011 2.592
H 0.394 1.556 2.703
H -0.372 -1.028 0.488
H 1.665 -2.020 -0.540
H 2.032 -1.396 1.064
H 2.507 -0.471 -0.365
H 0.764 0.707 -1.731
H -0.022 -0.848 -1.985
H -1.534 1.109 -2.412
H -1.345 1.589 -0.713
H -3.686 0.453 -1.048

19
CO[C@H](C)CCS conformer 4, 1.14 kcal/mol
C 0.594 1.050 -2.126
O -0.036 0.914 -0.873
C -0.093 -0.427 -0.409
C -1.111 -1.251 -1.179
C -0.442 -0.364 1.066
C 0.581 0.418 1.873
S 0.124 0.317 3.630
H 1.598 0.614 -2.109
H 0.022 0.581 -2.929
H 0.672 2.114 -2.329
H 0.904 -0.876 -0.523
H -1.158 -2.262 -0.775
H -0.859 -1.326 -2.235
H -2.096 -0.794 -1.089
H -1.427 0.096 1.173
H -0.515 -1.384 1.450
H 0.592 1.456 1.557
H 1.574 -0.007 1.735
H 1.077 1.131 4.093

O=C(CCO)C[N+](=O)[O-]:

| conformer | shape | relative energy (kcal/mol) |
| --- | --- | --- |
| 1 | O1-C2-C3-C4 -3°; C2-C3-C4-O5 64°; C3-C4-O5-H14 -70°; O1-C2-C6-N7 170°; C2-C6-N7-O8 -86°; hydrogen bond O5-H···O1 2.23 Å | 0.00 |
| 2 | O1-C2-C3-C4 4°; C2-C3-C4-O5 -65°; C3-C4-O5-H14 70°; O1-C2-C6-N7 1°; C2-C6-N7-O8 -88°; hydrogen bond O5-H···O1 2.23 Å | 0.69 |
| 3 | O1-C2-C3-C4 80°; C2-C3-C4-O5 63°; C3-C4-O5-H14 -174°; O1-C2-C6-N7 1°; C2-C6-N7-O8 -89° | 1.53 |
| 4 | O1-C2-C3-C4 0°; C2-C3-C4-O5 64°; C3-C4-O5-H14 -70°; O1-C2-C6-N7 -86°; C2-C6-N7-O8 -62°; hydrogen bond O5-H···O1 2.26 Å | 2.23 |

16
O=C(CCO)C[N+](=O)[O-] conformer 1, 0.00 kcal/mol
O -0.610 1.324 -1.145
C -0.203 0.708 -0.187
C 0.021 -0.778 -0.191
C -0.392 -1.410 -1.509
O 0.396 -0.955 -2.588
C 0.123 1.517 1.068
N 0.393 0.649 2.241
O -0.574 0.279 2.890
O 1.554 0.330 2.449
H -0.532 -1.216 0.645
H 1.081 -0.960 0.009
H -0.248 -2.486 -1.451
H -1.453 -1.219 -1.690
H 0.155 -0.037 -2.737
H -0.727 2.146 1.310
H 1.016 2.108 0.886

16
O=C(CCO)C[N+](=O)[O-] conformer 2, 0.69 kcal/mol
O 0.009 -0.431 -1.334
C -0.231 0.015 -0.239
C 0.820 0.234 0.818
C 2.217 -0.069 0.302
O 2.374 -1.432 -0.026
C -1.649 0.391 0.170
N -2.585 0.093 -0.940
O -2.754 0.972 -1.768
O -3.089 -1.017 -0.955
H 0.748 1.264 1.176
H 0.586 -0.413 1.668
H 2.945 0.149 1.081
H 2.438 0.570 -0.556
H 1.842 -1.590 -0.810
H -1.710 1.455 0.378
H -1.960 -0.191 1.034

16
O=C(CCO)C[N+](=O)[O-] conformer 3, 1.53 kcal/mol
O 0.671 -1.237 -1.279
C 0.339 -0.213 -0.740
C -1.083 0.303 -0.782
C -1.921 -0.430 0.250
O -1.379 -0.111 1.524
C 1.309 0.625 0.075
N 2.655 0.007 0.052
O 2.907 -0.810 0.922
O 3.402 0.343 -0.853
H -1.120 1.373 -0.579
H -1.479 0.109 -1.777
H -1.871 -1.505 0.061
H -2.961 -0.106 0.176
H -1.825 -0.632 2.192
H 0.960 0.662 1.104
H 1.396 1.623 -0.346

16
O=C(CCO)C[N+](=O)[O-] conformer 4, 2.23 kcal/mol
O 1.439 0.531 0.620
C 0.489 -0.177 0.379
C -0.929 0.314 0.361
C -1.035 1.793 0.683
O -0.395 2.593 -0.288
C 0.732 -1.656 0.063
N 1.016 -1.786 -1.399
O 0.123 -1.437 -2.157
O 2.104 -2.219 -1.729
H -1.338 0.094 -0.628
H -1.502 -0.286 1.077
H -2.082 2.088 0.686
H -0.628 1.985 1.679
H 0.549 2.444 -0.193
H -0.148 -2.265 0.252
H 1.605 -2.016 0.593